Enthalpies of isomers (calculated, gas phase, 298.15 K, ±0.02 eV):

C16H22N6OS

isomer: ΔH relative to the lowest isomer listed (eV)
NCc1ccccc1C[C@H](Cc1nnn[nH]1)C(=O)N[C@H]1CCCS1: 0.000
NCc1ccccc1C[C@H](Cc1nnn[nH]1)C(=O)N[C@@H]1CCCS1: 0.040

C13H14O2

CC(=O)c1ccc2cc(C(C)C)oc2c1: 0.000
C=C(C)CC(=O)C(=O)Cc1ccccc1: 0.841
O=C(O)C/C=C(\c1ccccc1)C1CC1: 0.879
CC(C)c1ccc(Oc2ccccc2)o1: 1.012
OC/C=C/C=C/C=C\Oc1ccccc1: 2.106
C1=C(Oc2ccccc2)[C@H]([C@H]2CO2)CC1: 2.191